**Geometry of COC(=O)c1ccc(Cl)cc1N(B(O)O)C(C)=O, C10H11BClNO5, calculated (isolated molecules, Å, at the energy minimum)**

29
COC(=O)c1ccc(Cl)cc1N(B(O)O)C(C)=O
Cl -2.70 -1.16 4.01
H 2.25 3.34 -0.08
B -1.45 1.75 -0.76
C 1.24 3.08 -0.38
C 0.77 -1.17 -0.88
O 1.65 -2.18 -0.86
O 0.68 -0.39 -1.80
C -1.44 0.03 1.94
C 0.89 1.79 0.29
H -1.86 0.96 2.31
N -0.41 1.30 0.16
C 2.48 -2.26 -2.02
O -2.60 1.04 -0.93
H 0.15 -3.25 0.70
H 1.88 -2.38 -2.92
C -1.69 -1.16 2.61
H 3.08 -1.35 -2.11
C -0.31 -2.33 1.05
H -1.32 -3.27 2.70
H -2.64 0.22 -0.44
O -1.31 2.92 -1.44
C -0.07 -1.15 0.35
H 0.55 3.87 -0.11
O 1.71 1.16 0.95
C -0.64 0.04 0.81
C -1.12 -2.35 2.17
H -2.07 3.06 -2.00
H 3.12 -3.12 -1.86
H 1.19 2.96 -1.46

Rotational constants (GHz): 0.463, 0.309, 0.229